Conformers, computed (gas phase, atoms numbered as in the SMILES, hydrogens last, ±0.004 eV)

**F[C@]1(/N=N/[C@@H]2C[C@H]3OCCC[C@H]3N2)C[C@@H]2SCCCC[C@@H]2CS1**

| conformer | shape | energy above the lowest (eV) |
| --- | --- | --- |
| 1 | F1-C2-N3-N4 -180°; N3-N4-C5-C6 -126°; F1 on C2 axial; N3 on C2 equatorial; S16 on C15 axial; C20 on C21 equatorial; C6 on C7 equatorial; N13 on C12 axial | 0.000 |
| 2 | F1-C2-N3-N4 17°; N3-N4-C5-C6 -110°; F1 on C2 axial; N3 on C2 equatorial; S16 on C15 axial; C20 on C21 equatorial; C6 on C7 equatorial; N13 on C12 axial | 0.017 |
| 3 | F1-C2-N3-N4 -177°; N3-N4-C5-C6 -110° | 0.161 |
| 4 | F1-C2-N3-N4 -173°; N3-N4-C5-C6 121°; F1 on C2 axial; N3 on C2 equatorial; S16 on C15 axial; C20 on C21 equatorial; C6 on C7 axial; N13 on C12 equatorial | 0.167 |
| 5 | F1-C2-N3-N4 -177°; N3-N4-C5-C6 119°; F1 on C2 axial; N3 on C2 equatorial; S16 on C15 axial; C20 on C21 equatorial; C6 on C7 axial; N13 on C12 equatorial | 0.168 |

**F[C@]1(/N=N/c2ccccn2)CCNC1**

| conformer | shape | energy above the lowest (eV) |
| --- | --- | --- |
| 1 | F1-C2-N3-N4 -169°; N3-N4-C5-C6 -24° | 0.000 |
| 2 | F1-C2-N3-N4 -165°; N3-N4-C5-C6 -21° | 0.002 |
| 3 | F1-C2-N3-N4 -174°; N3-N4-C5-C6 19° | 0.030 |
| 4 | F1-C2-N3-N4 -175°; N3-N4-C5-C6 -155° | 0.106 |

**F[C@]1(O[C@H](Oc2nnon2)c2cnoc2)CCSN1**

| conformer | shape | energy above the lowest (eV) |
| --- | --- | --- |
| 1 | F1-C2-O3-C4 66°; C2-O3-C4-O5 -97°; O3-C4-O5-C6 95°; C4-O5-C6-N7 30°; O3-C4-C11-C12 -53° | 0.000 |
| 2 | F1-C2-O3-C4 59°; C2-O3-C4-O5 -97°; O3-C4-O5-C6 -67°; C4-O5-C6-N7 17°; O3-C4-C11-C12 162° | 0.080 |
| 3 | F1-C2-O3-C4 50°; C2-O3-C4-O5 -98°; O3-C4-O5-C6 161°; C4-O5-C6-N7 -3°; O3-C4-C11-C12 42° | 0.119 |
| 4 | F1-C2-O3-C4 -57°; C2-O3-C4-O5 -79°; O3-C4-O5-C6 -61°; C4-O5-C6-N7 -174°; O3-C4-C11-C12 -173° | 0.158 |
| 5 | F1-C2-O3-C4 50°; C2-O3-C4-O5 -98°; O3-C4-O5-C6 165°; C4-O5-C6-N7 -4°; O3-C4-C11-C12 -119° | 0.173 |

**F[C@]1(O[C@@H](Oc2nnon2)c2cnoc2)CCSN1**

| conformer | shape | energy above the lowest (eV) |
| --- | --- | --- |
| 1 | F1-C2-O3-C4 66°; C2-O3-C4-O5 92°; O3-C4-O5-C6 -159°; C4-O5-C6-N7 176°; O3-C4-C11-C12 -38° | 0.000 |
| 2 | F1-C2-O3-C4 146°; C2-O3-C4-O5 70°; O3-C4-O5-C6 -154°; C4-O5-C6-N7 173°; O3-C4-C11-C12 -29° | 0.044 |
| 3 | F1-C2-O3-C4 145°; C2-O3-C4-O5 70°; O3-C4-O5-C6 -146°; C4-O5-C6-N7 166°; O3-C4-C11-C12 172° | 0.059 |
| 4 | F1-C2-O3-C4 35°; C2-O3-C4-O5 59°; O3-C4-O5-C6 -161°; C4-O5-C6-N7 176°; O3-C4-C11-C12 -39° | 0.137 |

**F[C@]12CC[C@H](/C=C/[C@@H]3CCCO3)CN[C@@H]1OCNC2**

| conformer | shape | energy above the lowest (eV) |
| --- | --- | --- |
| 1 | C4-C5-C6-C7 124°; C6-C7-C8-C9 -123°; F1 on C2 axial; C3 on C2 equatorial; N14 on C15 equatorial | 0.000 |
| 2 | C4-C5-C6-C7 -11°; C6-C7-C8-C9 -121°; F1 on C2 axial; C3 on C2 equatorial; N14 on C15 equatorial | 0.044 |
| 3 | C4-C5-C6-C7 -125°; C6-C7-C8-C9 -117°; F1 on C2 axial; C3 on C2 equatorial; N14 on C15 equatorial | 0.055 |
| 4 | C4-C5-C6-C7 -125°; C6-C7-C8-C9 117°; F1 on C2 axial; C3 on C2 equatorial; N14 on C15 equatorial | 0.068 |
| 5 | C4-C5-C6-C7 -11°; C6-C7-C8-C9 -17°; F1 on C2 axial; C3 on C2 equatorial; N14 on C15 equatorial | 0.096 |

**F[C@]12CC[C@H](/C=C\[C@@H]3CCCO3)CN[C@H]1OCNC2**

| conformer | shape | energy above the lowest (eV) |
| --- | --- | --- |
| 1 | C4-C5-C6-C7 108°; C6-C7-C8-C9 -121° | 0.000 |
| 2 | C4-C5-C6-C7 136°; C6-C7-C8-C9 -172° | 0.035 |
| 3 | C4-C5-C6-C7 -65°; C6-C7-C8-C9 -118° | 0.085 |
| 4 | C4-C5-C6-C7 128°; C6-C7-C8-C9 -104°; F1 on C2 equatorial; C3 on C2 axial; N14 on C15 equatorial | 0.093 |
| 5 | C4-C5-C6-C7 115°; C6-C7-C8-C9 -93°; F1 on C2 equatorial; C3 on C2 axial; N14 on C15 equatorial | 0.103 |